Acidities of C1CNc2snnc2C1, computed (isolated molecules, 298.15 K, machine-learned potential, ±2 kJ/mol)

ion formed        atom  deprotonation enthalpy (kJ/mol)
C1C[N-]c2snnc2C1  N     1454